Effects of one substituent, computed (gas phase, 298.15 K, ±1.8 kJ/mol)

Bond dissociation enthalpy:

substituent     molecule                       product                                bond dissociation enthalpy (kJ/mol)
trimethylsilyl  COCC(O)[Si](C)(C)C             COCC([O])[Si](C)(C)C + [H]             405
mercapto        COCC(O)S                       COCC([O])S + [H]                       441
H               COCCO                          COCC[O] + [H]                          447
propargyl       C#CCC(O)COC                    C#CCC([O])COC + [H]                    447
vinyl           C=CC(O)COC                     C=CC([O])COC + [H]                     448
aminomethyl     COCC(O)CN                      COCC([O])CN + [H]                      449
methyl          COCC(C)O                       COCC(C)[O] + [H]                       450
propynyl        CC#CC(O)COC                    CC#CC([O])COC + [H]                    450
4-nitrophenyl   COCC(O)c1ccc([N+](=O)[O-])cc1  COCC([O])c1ccc([N+](=O)[O-])cc1 + [H]  450
2-furyl         COCC(O)c1ccco1                 COCC([O])c1ccco1 + [H]                 453
cyanomethyl     COCC(O)CC#N                    COCC([O])CC#N + [H]                    454

substituent                molecule                 product                           bond dissociation enthalpy (kJ/mol)
formyl                     CCSSCC=O                 C[CH]SSCC=O + [H]                 393
silyl                      CCSSC[SiH3]              C[CH]SSC[SiH3] + [H]              393
H                          CCSSC                    C[CH]SSC + [H]                    394
4-(trifluoromethyl)phenyl  CCSSCc1ccc(C(F)(F)F)cc1  C[CH]SSCc1ccc(C(F)(F)F)cc1 + [H]  396
propynyl                   CC#CCSSCC                CC#CCSS[CH]C + [H]                396
carboxy                    CCSSCC(=O)O              C[CH]SSCC(=O)O + [H]              398

Deprotonation enthalpy:

substituent      molecule          product               deprotonation enthalpy (kJ/mol)
nitro            NCOC[N+](=O)[O-]  NCO[CH-][N+](=O)[O-]  1476
formyl           NCOCC=O           NCO[CH-]C=O           1486
acetyl           CC(=O)COCN        CC(=O)[CH-]OCN        1501
carboxy          NCOCC(=O)O        NCO[CH-]C(=O)O        1520
methylsulfonyl   CS(=O)(=O)COCN    CS(=O)(=O)[CH-]OCN    1521
methoxycarbonyl  COC(=O)COCN       COC(=O)[CH-]OCN       1532
cyano            N#CCOCN           N#C[CH-]OCN           1549
carbamoyl        NCOCC(N)=O        NCO[CH-]C(N)=O        1567